**Reaction energies (computed, gas phase, 298.15 K, ±0.5 to 1.2 kcal/mol)**

| reaction | heat of reaction (kcal/mol) |
| --- | --- |
| N#CCNS(=O)(=O)CBr + O (water) ⇌ NC(=O)CNS(=O)(=O)CBr | -22.1 |
| N#CCNS(=O)(=O)CBr + ClCl (chlorine) ⇌ N#CCNS(=O)(=O)C(Cl)Br + Cl (hydrogen chloride) | -21.3 |
| Oc1cc(Br)no1 + Cl (hydrogen chloride) ⇌ Oc1cc(Cl)no1 + Br (hydrogen bromide) | 1.0 |
| Oc1cc(Br)no1 + O[N+](=O)[O-] (nitric acid) ⇌ O=[N+]([O-])c1c(Br)noc1O + O (water) | -27.0 |
| COCC#CCS(C)(=O)=O + C (methane) ⇌ C#CCOC (methoxymethylacetylene) + CCS(C)(=O)=O | 4.8 |
| COCC#CCS(C)(=O)=O + [H][H] (hydrogen) ⇌ COCC=CCS(C)(=O)=O | -42.4 |
| O=C(O)CCOc1ccncn1 + ClCl (chlorine) ⇌ O=C(O)CC(Cl)Oc1ccncn1 + Cl (hydrogen chloride) | -30.1 |
| O=C(O)CCOc1ccncn1 + C (methane) ⇌ CC(=O)O (acetic acid) + CCOc1ccncn1 | 1.3 |
| Brc1ccncc1-c1ccccc1 + O[N+](=O)[O-] (nitric acid) ⇌ O=[N+]([O-])c1cncc(-c2ccccc2)c1Br + O (water) | -22.3 |
| Brc1ccncc1-c1ccccc1 + ClCl (chlorine) ⇌ Clc1ccccc1-c1cnccc1Br + Cl (hydrogen chloride) | -29.5 |
| CS(=O)(=O)COC(=O)NCCl + O (water) ⇌ CS(=O)(=O)COC(=O)NCO + Cl (hydrogen chloride) | 0.4 |
| CS(=O)(=O)COC(=O)NCCl + ClCl (chlorine) ⇌ O=C(NCCl)OCS(=O)(=O)CCl + Cl (hydrogen chloride) | -22.4 |
| C#CCOC(=O)NCNC(C)=O + O (water) ⇌ C#CCOC(=O)NCN + CC(=O)O (acetic acid) | 6.2 |
| COC(=O)c1nc(OC2CSSC2(N)NC(C)=O)n(C#N)n1 + ClCl (chlorine) ⇌ COC(=O)c1nc(OC2(Cl)CSSC2(N)NC(C)=O)n(C#N)n1 + Cl (hydrogen chloride) | -25.5 |
| COC(=O)c1nc(OC2CSSC2(N)NC(C)=O)n(C#N)n1 + O (water) ⇌ CC(=O)O (acetic acid) + COC(=O)c1nc(OC2CSSC2(N)N)n(C#N)n1 | 2.5 |
| c1ccc(-c2ccc(C3CC3)cc2)cc1 + ClCl (chlorine) ⇌ Clc1cccc(-c2ccc(C3CC3)cc2)c1 + Cl (hydrogen chloride) | -29.6 |
| c1ccc(-c2ccc(C3CC3)cc2)cc1 + [H][H] (hydrogen) ⇌ CC(C)c1ccc(-c2ccccc2)cc1 | -36.5 |
| COc1cc(N(C)C)nc(CN)n1 + O[N+](=O)[O-] (nitric acid) ⇌ COc1nc(CN)nc(N(C)C)c1[N+](=O)[O-] + O (water) | -20.9 |
| COc1cc(N(C)C)nc(CN)n1 + C (methane) ⇌ CN (methylamine) + COc1cc(N(C)C)nc(C)n1 | 4.4 |
| N#CCC1C(=O)NC(=O)C1Cc1ccccc1 + C (methane) ⇌ CC#N (acetonitrile) + CC1C(=O)NC(=O)C1Cc1ccccc1 | 1.3 |
| N#CCC1C(=O)NC(=O)C1Cc1ccccc1 + ClCl (chlorine) ⇌ N#CC(Cl)C1C(=O)NC(=O)C1Cc1ccccc1 + Cl (hydrogen chloride) | -23.8 |
| ClC1COC(C2CC2)C1 + [H][H] (hydrogen) ⇌ CCCC1CC(Cl)CO1 | -36.2 |
| ClC1COC(C2CC2)C1 + [H][H] (hydrogen) ⇌ CC(C)C1CC(Cl)CO1 | -37.9 |